Isomers, computed (gas phase, 298.15 K)

C16H22FN3O (±0.3 kcal/mol):

isomer: enthalpy above the lowest of these (kcal/mol)
N#Cc1oc(C[C@@H]2CNC[C@H]3NCCCCC[C@H]23)cc1F: 0.0
N#Cc1oc(C[C@@H]2CNC[C@@H]3NCCCCC[C@@H]23)cc1F: 1.8
N#Cc1oc(C[C@@H]2CNC[C@@H]3NCCCCC[C@H]23)cc1F: 2.5
N#Cc1oc(C[C@@H]2CNC[C@H]3NCCCCC[C@@H]23)cc1F: 6.2

C11H14FN (±0.2 kcal/mol):

Cc1ccc(CN(C)/C=C/F)cc1: 0.0
Cc1ccc(CN(C)/C=C\F)cc1: 0.6

C6H10O5 (±0.5 kcal/mol):

CC(=O)O[C@@H](O)CCC(=O)O: 0.0
CC(=O)CC(O)(O)CC(=O)O: 5.0
COC(=O)C[C@@H](O)CC(=O)O: 8.7
COCCC(C(=O)O)C(=O)O: 14.7
O=CC[C@@H](O)[C@@H](O)CC(=O)O: 20.6

C6H9BrO2 (±0.19 kcal/mol):

O=C(/C=C/CCO)CBr: 0.0
O=C(/C=C\CCO)CBr: 0.4

C11H21N3O (±0.2 kcal/mol):

C=C(NC(C)=O)N1C[C@@]1(C)[C@H](C)CNC: 0.0
C=C(NC(C)=O)N1C[C@@]1(C)[C@@H](C)CNC: 2.3

C8H14O2 (±0.2 kcal/mol):

O[C@H]1CC[C@H]([C@@H]2CO2)CC1: 0.0
O[C@H]1CC[C@@H]([C@@H]2CO2)CC1: 0.3

C6H11NOS (±0.4 kcal/mol):

CC(=O)/C=C/N(C)CS: 0.0
C=CO[C@@H](/C=C\N)SC: 19.7
C=CO[C@@H](N)/C=C/SC: 20.0

C4H10N2O2 (±0.4 kcal/mol):

NC(=O)C[C@@H](N)CO: 0.0
NCCC(=O)NCO: 3.0
NCCC(=O)OCN: 5.3
NCCNC(=O)CO: 7.2
NCCOC(=O)CN: 11.4
COCC(=O)NCN: 16.0
CN(C)CC(=O)NO: 50.1
CC[C@@H](N)C[N+](=O)[O-]: 71.0